A relaxed molecule, calculated positions (Å). Atoms in the order of the SMILES, hydrogens last

**C=CCCOC(=O)CCF**

Bonds of each atom but hydrogen, with their lengths:
C1: C2 1.331, H11 1.081, H12 1.082
C2: C1 1.331, C3 1.496, H13 1.086
C3: C2 1.496, C4 1.520, H14 1.090, H15 1.093
C4: C3 1.520, O5 1.440, H16 1.087, H17 1.088
O5: C4 1.440, C6 1.338
C6: O5 1.338, O7 1.204, C8 1.510
O7: C6 1.204
C8: C6 1.510, C9 1.507, H18 1.092, H19 1.087
C9: C8 1.507, F10 1.389, H20 1.089, H21 1.087
F10: C9 1.389

Double bonds: C1=C2, C6=O7

atom,x (Å),y (Å),z (Å)
C1,-0.050,2.628,0.191
C2,0.230,2.041,1.352
C3,1.201,0.913,1.502
C4,0.524,-0.389,1.897
O5,-0.475,-0.766,0.931
C6,-0.007,-1.312,-0.197
O7,1.154,-1.554,-0.406
C8,-1.123,-1.607,-1.170
C9,-0.683,-1.342,-2.587
F10,-0.485,0.023,-2.752
H11,-0.771,3.431,0.127
H12,0.431,2.314,-0.726
H13,-0.282,2.367,2.252
H14,1.750,0.761,0.573
H15,1.933,1.143,2.281
H16,-0.029,-0.281,2.827
H17,1.251,-1.193,1.990
H18,-1.378,-2.664,-1.069
H19,-2.003,-1.020,-0.919
H20,-1.447,-1.651,-3.299
H21,0.258,-1.841,-2.803